Computed dissociation curves (gas phase, molecules kept rigid in the shapes that they have in contact, zero with the same shapes far apart, ±0.4 kJ/mol)

**water, O and ethane, CC, H···C**

distance (Å)  energy (kJ/mol)
2.16          -0.6
2.36          -4.7
2.56          -5.6
2.76          -5.2
2.96          -4.3
3.26          -3.0
3.56          -2.0
4.06          -1.0
4.56          -0.6
5.56          -0.2
6.56          -0.1
8.56          0.0

**C[S@@](=O)C=O and fluoromethane, CF, S···F**

distance (Å)  energy (kJ/mol)
2.99          -10.6
3.19          -19.8
3.39          -21.8
3.59          -20.7
3.79          -18.3
4.09          -14.3
4.39          -10.9
4.89          -6.8
5.39          -4.4
6.39          -2.0
7.39          -1.0
9.39          -0.4

**BrCCBr and OC=O, Br···H**

distance (Å)  energy (kJ/mol)
2.08          -9.3
2.28          -24.1
2.48          -27.3
2.68          -25.6
2.88          -22.1
3.18          -16.6
3.48          -12.1
3.98          -7.0
4.48          -4.2
5.48          -1.6
6.48          -0.7
8.48          -0.2

**water, O and chloromethane, CCl, H···Cl**

distance (Å)  energy (kJ/mol)
2.10          -5.0
2.30          -13.9
2.50          -15.8
2.70          -14.8
2.90          -12.8
3.20          -9.6
3.50          -7.1
4.00          -4.3
4.50          -2.8
5.50          -1.3
6.50          -0.8
8.50          -0.3

**cyclopentane, C1CCCC1 and cyclopentadiene, C1=CCC=C1, C···C**

distance (Å)  energy (kJ/mol)
3.28          -5.6
3.48          -11.8
3.68          -13.2
3.88          -12.5
4.08          -10.9
4.38          -8.3
4.68          -6.1
5.18          -3.5
5.68          -2.1
6.68          -0.8
7.68          -0.4
9.68          -0.1

**methanol, CO and dimethyl sulfone, CS(C)(=O)=O, O···S**

distance (Å)  energy (kJ/mol)
2.95          -16.3
3.15          -33.2
3.35          -37.0
3.55          -34.9
3.75          -30.6
4.05          -23.6
4.35          -17.7
4.85          -11.0
5.35          -7.1
6.35          -3.4
7.35          -1.9
9.35          -0.8